Computed bond strengths (gas phase, 298.15 K, ±2 kJ/mol):

NC=Cc1cccs1

bond: radicals formed, bond dissociation enthalpy (kJ/mol)
C-N: [NH2] + [CH]=Cc1cccs1, 433
C-C: [CH]=CN + [c]1cccs1, 521
N-H: [NH]C=Cc1cccs1 + [H], 339
C-H: N[C]=Cc1cccs1 + [H], 450
C-H: NC=[C]c1cccs1 + [H], 437
C-H: NC=Cc1[c]ccs1 + [H], 475
C-H: NC=Cc1c[c]cs1 + [H], 482
C-H: NC=Cc1cc[c]s1 + [H], 492

C#CC=CN(C)CC#C

C-C: [C]#C + [CH]=CN(C)CC#C, 590
C-N: [CH]=CC#C + C#CC[N]C, 421
C-N: C#CC=C[N]CC#C + [CH3], 279
C-N: C#CC=C[N]C + C#C[CH2], 223
C-C: C#CC=CN([CH2])C + [C]#C, 475
C-H: [C]#CC=CN(C)CC#C + [H], 501
C-H: C#C[C]=CN(C)CC#C + [H], 431
C-H: C#CC=[C]N(C)CC#C + [H], 453
C-H: C#CC=CN([CH2])CC#C + [H], 387
C-H: C#C[CH]N(C)C=CC#C + [H], 332
C-H: [C]#CCN(C)C=CC#C + [H], 555

C#CC=CN(C)CCCl

C-C: [C]#C + [CH]=CN(C)CCCl, 590
C-N: [CH]=CC#C + C[N]CCCl, 414
C-N: C#CC=C[N]CCCl + [CH3], 270
C-N: C#CC=C[N]C + [CH2]CCl, 273
C-C: C#CC=CN([CH2])C + [CH2]Cl, 329
C-Cl: C#CC=CN(C)C[CH2] + [Cl], 354
C-H: [C]#CC=CN(C)CCCl + [H], 486
C-H: C#C[C]=CN(C)CCCl + [H], 431
C-H: C#CC=[C]N(C)CCCl + [H], 447
C-H: C#CC=CN([CH2])CCCl + [H], 382
C-H: C#CC=CN(C)[CH]CCl + [H], 366
C-H: C#CC=CN(C)C[CH]Cl + [H], 409

C#CCCN(C)C=CC(C)=O

C-C: [C]#C + [CH2]CN(C)C=CC(C)=O, 525
C-C: C#C[CH2] + [CH2]N(C)C=CC(C)=O, 290
C-N: C#CC[CH2] + C[N]C=CC(C)=O, 306
C-N: C#CCC[N]C=CC(C)=O + [CH3], 298
C-N: C#CCC[N]C + [CH]=CC(C)=O, 419
C-C: [CH]=CN(C)CCC#C + C[C]=O, 431
C-C: C#CCCN(C)C=C[C]=O + [CH3], 346
C-H: [C]#CCCN(C)C=CC(C)=O + [H], 559
C-H: C#C[CH]CN(C)C=CC(C)=O + [H], 374
C-H: C#CC[CH]N(C)C=CC(C)=O + [H], 389
C-H: C#CCCN([CH2])C=CC(C)=O + [H], 382
C-H: C#CCCN(C)[C]=CC(C)=O + [H], 445
C-H: C#CCCN(C)C=[C]C(C)=O + [H], 472
C-H: C#CCCN(C)C=CC([CH2])=O + [H], 403

C#CCN(C)C=C

C-C: [C]#C + [CH2]N(C)C=C, 477
C-N: C#C[CH2] + C=C[N]C, 241
C-N: C#CC[N]C=C + [CH3], 297
C-N: C#CC[N]C + [CH]=C, 406
C-H: [C]#CCN(C)C=C + [H], 555
C-H: C#C[CH]N(C)C=C + [H], 333
C-H: C#CCN([CH2])C=C + [H], 388
C-H: C#CCN(C)[C]=C + [H], 449
C-H: [CH]=CN(C)CC#C + [H], 473

C#CCN(C)C=CC1CC1

C-C: [C]#C + [CH2]N(C)C=CC1CC1, 480
C-N: C#C[CH2] + C[N]C=CC1CC1, 227
C-N: C#CC[N]C=CC1CC1 + [CH3], 279
C-N: C#CC[N]C + [CH]=CC1CC1, 403
C-C: [CH]=CN(C)CC#C + [CH]1CC1, 466
C-H: [C]#CCN(C)C=CC1CC1 + [H], 553
C-H: C#C[CH]N(C)C=CC1CC1 + [H], 334
C-H: C#CCN([CH2])C=CC1CC1 + [H], 388
C-H: C#CCN(C)[C]=CC1CC1 + [H], 448
C-H: C#CCN(C)C=[C]C1CC1 + [H], 452
C-H: C#CCN(C)C=C[C]1CC1 + [H], 394
C-H: C#CCN(C)C=CC1[CH]C1 + [H], 452